Reaction energies (calculated, gas phase, 298.15 K, from a machine-learned potential, ±0.02 eV):

reaction,reaction enthalpy (eV),ΔG (eV),log10 K
CC(CO)CCCO = C=CCC(C)CO + O (water),0.330,-0.168,2.8
CC(CO)CCCO + ClCl (chlorine) = CC(CO)CC(Cl)CO + Cl (hydrogen chloride),-1.426,-1.422,24.0
CC(CO)CCCO + C (methane) = CCCC(C)CO + CO (methanol),0.266,0.126,-2.1
CC(CO)CCCO + ClCl (chlorine) = OCCCC(CO)CCl + Cl (hydrogen chloride),-1.265,-1.229,20.8
CC(CO)CCF + C (methane) = CC(C)CO + CCF,0.109,-0.008,0.1
CC(CO)CCF = C=C(C)CCF + O (water),0.325,-0.188,3.2
CC(CO)CCF + ClCl (chlorine) = CC(CCF)C(O)Cl + Cl (hydrogen chloride),-1.484,-1.473,24.9
CC(CO)CCF = CC(C=O)CCF + [H][H] (hydrogen),0.726,0.320,-5.4
CC(CO)CCN(C)C + ClCl (chlorine) = CC(CO)CC(Cl)N(C)C + Cl (hydrogen chloride),-1.473,-1.437,24.3
CC(CO)CCN(C)C = CC(C=O)CCN(C)C + [H][H] (hydrogen),0.821,0.444,-7.5
CC(CO)CCN(C)C = C=C(C)CCN(C)C + O (water),0.421,-0.089,1.5
CC(CO)CCN(C)C + C (methane) = CCCN(C)C + CCCO (1-propanol),0.344,0.196,-3.3
CC(CO)CC[N+](=O)[O-] + C (methane) = CC (ethane) + O=[N+]([O-])CCCCO,0.171,0.160,-2.7
CC(CO)CC[N+](=O)[O-] = CC(C=O)CC[N+](=O)[O-] + [H][H] (hydrogen),0.740,0.361,-6.1
CC(CO)CC[N+](=O)[O-] = C=C(C)CC[N+](=O)[O-] + O (water),0.317,-0.179,3.0
CC(CO)CC[N+](=O)[O-] + 3 [H][H] (hydrogen) = CC(CO)CCN + 2 O (water),-4.495,-4.311,72.9